# Reaction enthalpies from bond strengths (computed, isolated molecules, 298.15 K, bond dissociation enthalpies in kJ/mol, from a machine-learned potential, ±2 kJ/mol)

CSC1COC(SC)C1 + O (water) -> CO (methanol) + CSC1COC(S)C1; broken C-S in CSC1COC(SC)C1 315, O-H in O (water) 496; formed C-O in CO (methanol) 384, S-H in CSC1COC(S)C1 367; ΔH 811 - 751 = 60 kJ/mol